**Effects of one substituent, calculated (isolated molecules, 298.15 K, from a machine-learned potential, ±0.02 eV)**

Bond dissociation enthalpy:

substituent	molecule	product	bond dissociation enthalpy (eV)
carboxymethyl	N#Cc1cccc(CCC(=O)O)c1	N#Cc1cc[c]c(CCC(=O)O)c1 + [H]	4.897
hydroxy	N#Cc1cccc(CO)c1	N#Cc1cc[c]c(CO)c1 + [H]	4.901
acetoxy	CC(=O)OCc1cccc(C#N)c1	CC(=O)OCc1[c]ccc(C#N)c1 + [H]	4.923
4-fluorophenyl	N#Cc1cccc(Cc2ccc(F)cc2)c1	N#Cc1cc[c]c(Cc2ccc(F)cc2)c1 + [H]	4.911
H	Cc1cccc(C#N)c1	Cc1[c]ccc(C#N)c1 + [H]	4.897
trimethylsilyl	C[Si](C)(C)Cc1cccc(C#N)c1	C[Si](C)(C)Cc1[c]ccc(C#N)c1 + [H]	4.897
2-oxopropyl	CC(=O)CCc1cccc(C#N)c1	CC(=O)CCc1[c]ccc(C#N)c1 + [H]	4.900
methyl	CCc1cccc(C#N)c1	CCc1[c]ccc(C#N)c1 + [H]	4.897
benzyl	N#Cc1cccc(CCc2ccccc2)c1	N#Cc1cc[c]c(CCc2ccccc2)c1 + [H]	4.893
amino	N#Cc1cccc(CN)c1	N#Cc1cc[c]c(CN)c1 + [H]	4.897
chloro	N#Cc1cccc(CCl)c1	N#Cc1cc[c]c(CCl)c1 + [H]	4.926
bromo	N#Cc1cccc(CBr)c1	N#Cc1cc[c]c(CBr)c1 + [H]	4.928

substituent	molecule	product	bond dissociation enthalpy (eV)
4-pyridyl	NCC(=O)NCc1ccncc1	NCC(=O)N[CH]c1ccncc1 + [H]	3.524
nitro	NCC(=O)NC[N+](=O)[O-]	NCC(=O)N[CH][N+](=O)[O-] + [H]	3.828
chloromethyl	NCC(=O)NCCCl	NCC(=O)N[CH]CCl + [H]	3.985
propynyl	CC#CCNC(=O)CN	CC#C[CH]NC(=O)CN + [H]	3.544
mercapto	NCC(=O)NCS	NCC(=O)N[CH]S + [H]	3.979
carboxy	NCC(=O)NCC(=O)O	NCC(=O)N[CH]C(=O)O + [H]	3.628
hydroxy	NCC(=O)NCO	NCC(=O)N[CH]O + [H]	3.990
acetyl	CC(=O)CNC(=O)CN	CC(=O)[CH]NC(=O)CN + [H]	3.520
2-hydroxyethyl	NCC(=O)NCCCO	NCC(=O)N[CH]CCO + [H]	4.204
trifluoromethyl	NCC(=O)NCC(F)(F)F	NCC(=O)N[CH]C(F)(F)F + [H]	4.091
difluoromethyl	NCC(=O)NCC(F)F	NCC(=O)N[CH]C(F)F + [H]	4.073
bromo	NCC(=O)NCBr	NCC(=O)N[CH]Br + [H]	4.144
trifluoromethoxy	NCC(=O)NCOC(F)(F)F	NCC(=O)N[CH]OC(F)(F)F + [H]	4.224
silyl	NCC(=O)NC[SiH3]	NCC(=O)N[CH][SiH3] + [H]	3.802
amino	NCNC(=O)CN	N[CH]NC(=O)CN + [H]	4.055
chloro	NCC(=O)NCCl	NCC(=O)N[CH]Cl + [H]	4.104
dihydroxyboryl	NCC(=O)NCB(O)O	NCC(=O)N[CH]B(O)O + [H]	3.724
4-(trifluoromethyl)phenyl	NCC(=O)NCc1ccc(C(F)(F)F)cc1	NCC(=O)N[CH]c1ccc(C(F)(F)F)cc1 + [H]	3.526
cyclopropyl	NCC(=O)NCC1CC1	NCC(=O)N[CH]C1CC1 + [H]	3.983
4-methoxyphenyl	COc1ccc(CNC(=O)CN)cc1	COc1ccc([CH]NC(=O)CN)cc1 + [H]	3.558
4-chlorophenyl	NCC(=O)NCc1ccc(Cl)cc1	NCC(=O)N[CH]c1ccc(Cl)cc1 + [H]	3.540
methylthio	CSCNC(=O)CN	CS[CH]NC(=O)CN + [H]	3.957
2-oxopropyl	CC(=O)CCNC(=O)CN	CC(=O)C[CH]NC(=O)CN + [H]	4.118
trimethylsilyl	C[Si](C)(C)CNC(=O)CN	C[Si](C)(C)[CH]NC(=O)CN + [H]	3.830
isopropyl	CC(C)CNC(=O)CN	CC(C)[CH]NC(=O)CN + [H]	4.055
isopropenyl	C=C(C)CNC(=O)CN	C=C(C)[CH]NC(=O)CN + [H]	3.517
oxiranyl	NCC(=O)NCC1CO1	NCC(=O)N[CH]C1CO1 + [H]	3.996
2-thienyl	NCC(=O)NCc1cccs1	NCC(=O)N[CH]c1cccs1 + [H]	3.445
ethynyl	C#CCNC(=O)CN	C#C[CH]NC(=O)CN + [H]	3.536
benzyl	NCC(=O)NCCc1ccccc1	NCC(=O)N[CH]Cc1ccccc1 + [H]	4.114
methoxymethyl	COCCNC(=O)CN	COC[CH]NC(=O)CN + [H]	4.031
carbamoyl	NCC(=O)NCC(N)=O	NCC(=O)N[CH]C(N)=O + [H]	3.723
carboxymethyl	NCC(=O)NCCC(=O)O	NCC(=O)N[CH]CC(=O)O + [H]	4.085
cyano	N#CCNC(=O)CN	N#C[CH]NC(=O)CN + [H]	3.653
dimethylphosphino	CP(C)CNC(=O)CN	CP(C)[CH]NC(=O)CN + [H]	3.908
phenyl	NCC(=O)NCc1ccccc1	NCC(=O)N[CH]c1ccccc1 + [H]	3.541
methoxycarbonyl	COC(=O)CNC(=O)CN	COC(=O)[CH]NC(=O)CN + [H]	3.632
methyl	CCNC(=O)CN	C[CH]NC(=O)CN + [H]	4.013
4-fluorophenyl	NCC(=O)NCc1ccc(F)cc1	NCC(=O)N[CH]c1ccc(F)cc1 + [H]	3.570
4-cyanophenyl	N#Cc1ccc(CNC(=O)CN)cc1	N#Cc1ccc([CH]NC(=O)CN)cc1 + [H]	3.492

Deprotonation enthalpy:

substituent	molecule	product	deprotonation enthalpy (eV)
carboxy	CN(C)c1ccc(C(=O)O)[nH]1	CN(C)c1ccc(C(=O)O)[n-]1	14.658
cyano	CN(C)c1ccc(C#N)[nH]1	CN(C)c1ccc(C#N)[n-]1	14.616
methylthio	CSc1ccc(N(C)C)[nH]1	CSc1ccc(N(C)C)[n-]1	15.121
H	CN(C)c1ccc[nH]1	CN(C)c1ccc[n-]1	15.432
carbamoyl	CN(C)c1ccc(C(N)=O)[nH]1	CN(C)c1ccc(C(N)=O)[n-]1	14.875
fluoro	CN(C)c1ccc(F)[nH]1	CN(C)c1ccc(F)[n-]1	14.982
2-thienyl	CN(C)c1ccc(-c2cccs2)[nH]1	CN(C)c1ccc(-c2cccs2)[n-]1	14.942
phenoxy	CN(C)c1ccc(Oc2ccccc2)[nH]1	CN(C)c1ccc(Oc2ccccc2)[n-]1	14.935
isopropyl	CC(C)c1ccc(N(C)C)[nH]1	CC(C)c1ccc(N(C)C)[n-]1	15.340
chloro	CN(C)c1ccc(Cl)[nH]1	CN(C)c1ccc(Cl)[n-]1	14.956
methoxycarbonyl	COC(=O)c1ccc(N(C)C)[nH]1	COC(=O)c1ccc(N(C)C)[n-]1	15.045